# Tautomeric equilibria (computed, isolated molecules, 298.15 K, ±0.014 eV)

tautomer A: tautomer B | ΔH (A to B) (eV) | ΔG (A to B) (eV)
- NC=CC=CCO: N=CCC=CCO | 0.173 | 0.156
- NC=CC=CCl: N=CCC=CCl | 0.192 | 0.179
- NC=CC=CF: N=CCC=CF | 0.152 | 0.134
- O=CC=CC=CCCO: OC=CC=CC=CCO | 0.381 | 0.372
- O=CC=CC=CCCO: O=CCC=CC=CCO | 0.210 | 0.187
- O=[N+]([O-])C=CC=CCl: [O-][N+](O)=C=CC=CCl | 1.755 | 1.722
- C=CC=NC(N)=O: C=CC=NC(=N)O | 0.650 | 0.672